Calculated electron affinities of radicals (gas phase, 298.15 K, from a machine-learned potential, ±1.8 kJ/mol)

radical: anion; electron affinity (kJ/mol)
FC(Br)CC[S]: FC(Br)CC[S-]; 239